Computed acidities (isolated molecules, 298.15 K, machine-learned potential, ±0.5 kcal/mol):

**NCc1nc(C2CC2)c[nH]1**

ion formed	atom	deprotonation enthalpy (kcal/mol)
NCc1nc(C2CC2)c[n-]1	N	347.6
[NH-]Cc1nc(C2CC2)c[nH]1	N	382.4

**C=CC1CC(C(=O)OC)CO1**

ion formed	atom	deprotonation enthalpy (kcal/mol)
C=CC1C[C-](C(=O)OC)CO1	C	365.4

**Oc1cc(C2CC2)on1**

ion formed	atom	deprotonation enthalpy (kcal/mol)
[O-]c1cc(C2CC2)on1	O	345.9